## Electron affinities of radicals, computed (gas phase, 298.15 K, from a machine-learned potential, ±0.6 kcal/mol)

radical,anion,electron affinity (kcal/mol)
NCCC([O])CCO,NCCC([O-])CCO,61.8
NCCC(O)CC[O],NCCC(O)CC[O-],57.4
C=C[C](SC=CC(F)F)C(=O)OC,C=C[C-](SC=CC(F)F)C(=O)OC,56.5
[NH]C(=O)c1c[nH]c2cc(F)ccc12,[NH-]C(=O)c1c[nH]c2cc(F)ccc12,68.8
NC(=O)C1=C[N]c2cc(F)ccc21,NC(=O)c1c[n-]c2cc(F)ccc12,71.7
CC(C)c1cccc(C(=O)[N]CN)c1,CC(C)c1cccc(C(=O)[N-]CN)c1,70.2
CC(C)c1cccc(C(=O)NC[NH])c1,CC(C)c1cccc(C(=O)NC[NH-])c1,34.4
[NH]c1cccc([N+](=O)[O-])n1,[NH-]c1cccc([N+](=O)[O-])n1,63.4
[C]#CCNC(=O)OCCc1ccccc1,[C-]#CCNC(=O)OCCc1ccccc1,77.7
C#CC[N]C(=O)OCCc1ccccc1,C#CC[N-]C(=O)OCCc1ccccc1,70.0
[S]C1CC=CCC1,[S-]C1CC=CCC1,49.4